Geometry (computed, gas phase, Å, at the energy minimum):

8
C3HCl2NO
C -0.19 1.00 -0.69
N -1.14 0.43 -0.03
H 1.64 -1.26 0.51
C -0.51 -0.63 0.59
O 1.02 0.43 -0.57
Cl -0.29 2.37 -1.67
Cl -1.34 -1.71 1.59
C 0.81 -0.64 0.27
SMILES: Clc1coc(Cl)n1